# Computed reaction energies (isolated molecules, 298.15 K, from a machine-learned potential, ±4 kJ/mol)

reaction	type	heat of reaction (kJ/mol)	ΔG (kJ/mol)
CC(=O)ONC(=S)Nc1ccc([N+](=O)[O-])cc1 + O[N+](=O)[O-] ⇌ CC(=O)ONC(=S)Nc1ccc([N+](=O)[O-])cc1[N+](=O)[O-] + O	nitration of the aromatic ring with nitric acid	-118	-108